Isomers (computed, isolated molecules, 298.15 K)

C11H17F7N2O2 (±1.3 kJ/mol)

isomer: enthalpy above the lowest of these (kJ/mol)
- CCN[C@@]1(CCN)[C@@H](F)C[C@H](C(F)(F)F)[C@]1(O)OC(F)(F)F: 0
- CCN[C@@]1(CCN)[C@@H](F)C[C@H](C(F)(F)F)[C@@]1(O)OC(F)(F)F: 12
- CCN[C@@]1(CCN)[C@@H](F)C[C@@H](C(F)(F)F)[C@]1(O)OC(F)(F)F: 14
- CCN[C@@]1(CCN)[C@@H](F)C[C@@H](C(F)(F)F)[C@@]1(O)OC(F)(F)F: 33

C17H31N3O2 (±1.3 kJ/mol)

- CC(C)[C@@H]1C[C@@](C#N)(N(C)[C@@H]2C[C@H]2N(C)CCO)C[C@H]1CO: 0
- CC(C)[C@@H]1C[C@@](C#N)(N(C)[C@H]2C[C@H]2N(C)CCO)C[C@H]1CO: 12
- CC(C)[C@@H]1C[C@@](C#N)(N(C)[C@@H]2C[C@@H]2N(C)CCO)C[C@H]1CO: 13
- CC(C)[C@@H]1C[C@@](C#N)(N(C)[C@@H]2C[C@@H]2N(C)CCO)C[C@@H]1CO: 23

C4H4O2 (±0.7 kJ/mol)

- O=C/C=C/C=O: 0
- O=C/C=C\C=O: 14

C7H13ClO2S (±0.9 kJ/mol)

- CS(=O)(=O)[C@H]1CC[C@@H](Cl)CC1: 0
- CS(=O)(=O)[C@H]1CC[C@H](Cl)CC1: 1

C10H21N (±2 kJ/mol)

- CC(C)(C)[C@H]1CC[C@H](N)CC1: 0
- CC(C)[C@H]1CC[C@H](CN)CC1: 12
- CC(C)(C)[C@@H]1CC[C@@H](CN)C1: 25
- CC(C)[C@@H]1CC[C@@H](N(C)C)C1: 70

C5H8N2O5 (±2 kJ/mol)

- NC(=O)COC(=O)[C@@H](O)C(N)=O: 0
- CC(=O)NN(CC(=O)O)C(=O)O: 52
- COC(=O)N(NC(C)=O)C(=O)O: 71
- CC(=O)NN(OC(C)=O)C(=O)O: 217

C8H7F2NO2 (±1 kJ/mol)

- O=C(Cc1ccco1)/N=C/C(F)F: 0
- O=C(Cc1ccco1)/N=C\C(F)F: 6

C3H4F3N (±1.4 kJ/mol)

- CC(=N)C(F)(F)F: 0
- N/C=C/C(F)(F)F: 2
- C=NCC(F)(F)F: 37
- C/N=C/C(F)(F)F: 43
- FC(F)(F)[C@@H]1CN1: 76
- FC(F)[N@@]1C[C@@H]1F: 120
- FC(F)[C@@H]1N[C@@H]1F: 121